Distorted molecules, calculated positions (Å) and forces (eV/Å, ±0.009). Atoms in the order of the SMILES, hydrogens last

## ON1CC1

Energy above the relaxed shape: 0.539 eV

O1: at (0.689, 0.031, 1.492); force (-0.273, 0.291, -1.233)
N2: at (0.720, -0.126, 0.011); force (3.857, -2.034, 2.156)
C3: at (-0.190, 0.673, -0.605); force (-3.586, 5.864, 0.432)
C4: at (-0.519, -0.692, -0.379); force (-2.149, -1.518, 1.389)
H5: at (1.603, -0.147, 1.708); force (0.207, -0.022, -0.013)
H6: at (-0.024, 1.082, -1.598); force (0.490, -0.238, 0.180)
H7: at (-0.694, 1.473, 0.097); force (0.892, -1.702, -1.448)
H8: at (-0.562, -1.387, -1.151); force (0.453, -1.071, -1.300)
H9: at (-1.173, -0.974, 0.446); force (0.110, 0.432, -0.163)

## O=C(O)OCc1ccc(C(F)(F)F)cc1

Energy above the relaxed shape: 1.670 eV

O1: at (2.267, -1.534, -1.871); force (0.961, 3.264, -0.407)
C2: at (2.474, -0.308, -2.138); force (-1.507, -6.243, 0.858)
O3: at (3.652, 0.222, -2.240); force (0.256, 2.220, -0.421)
O4: at (1.506, 0.494, -2.420); force (-0.748, 1.975, -0.554)
C5: at (0.125, 0.008, -2.324); force (1.390, -1.183, 1.561)
C6: at (-0.292, 0.022, -0.852); force (-0.099, 0.875, 0.030)
C7: at (-0.264, -1.210, -0.080); force (-0.929, 7.158, -1.795)
C8: at (-0.671, -1.035, 1.159); force (-2.008, -2.508, 5.686)
C9: at (-1.221, 0.154, 1.732); force (1.452, -1.702, -1.449)
C10: at (-1.610, 0.157, 3.131); force (0.452, 1.722, 2.861)
F11: at (-0.575, 0.393, 4.058); force (-0.677, 0.133, -1.645)
F12: at (-2.111, -0.959, 3.575); force (-0.950, -1.032, -0.138)
F13: at (-2.495, 1.170, 3.359); force (0.348, -0.727, -0.068)
C14: at (-1.266, 1.293, 0.978); force (1.530, -1.633, -0.207)
C15: at (-0.686, 1.283, -0.257); force (0.001, -1.066, -3.395)
H16: at (4.342, -0.364, -1.976); force (0.273, -0.980, 0.281)
H17: at (-0.429, 0.653, -2.964); force (-0.371, 0.502, -0.251)
H18: at (0.130, -1.026, -2.674); force (-0.126, 0.227, -0.150)
H19: at (0.001, -2.026, -0.547); force (1.451, -4.284, -1.860)
H20: at (-0.734, -1.989, 1.847); force (0.273, 2.002, -1.266)
H21: at (-1.518, 2.178, 1.383); force (-1.272, 2.765, 1.355)
H22: at (-0.730, 2.220, -0.908); force (0.298, -1.487, 0.974)